Calculated reaction thermochemistry (gas phase, 298.15 K, from a machine-learned potential, ±3 kJ/mol)

reaction	heat of reaction (kJ/mol)
C#CCCC(=N)C1CCC1 + ClCl -> C#CC(Cl)CC(=N)C1CCC1 + Cl	-109
C#CCCC(=N)C1CCC1 + C -> C#CCCC + N=CC1CCC1	36
C#CCCC(=N)C1CCC1 + [H][H] -> C#CCCC(=N)CCCC	-139
C#CCCC(=N)C1CCC1 + [H][H] -> C=CCCC(=N)C1CCC1	-162